Bonds broken and formed (calculated, gas phase, 298.15 K, bond dissociation enthalpies in kJ/mol, ±2 kJ/mol)

Fc1ccc(Cl)cn1 + chloromethane, CCl → methane, C + Fc1ccc(Cl)c(Cl)n1; broken H-C in Fc1ccc(Cl)cn1 460.7, C-Cl in chloromethane, CCl 349.7; formed H-C in methane, C 438.0, C-Cl in Fc1ccc(Cl)c(Cl)n1 388.6; ΔH 810.4 - 826.6 = -16.2 kJ/mol